Conformers, calculated (gas phase, atoms numbered as in the SMILES, hydrogens last, ±0.004 eV)

C=CO[C@H](/C=C/COC)c1ccc(Cl)cc1:

conformer: shape | ΔE (eV)
1: C1-C2-O3-C4 -4°; C2-O3-C4-C5 -161°; O3-C4-C5-C6 -126°; C5-C6-C7-O8 3°; C6-C7-O8-C9 -179° | 0.000
2: C1-C2-O3-C4 -3°; C2-O3-C4-C5 -165°; O3-C4-C5-C6 126°; C5-C6-C7-O8 -120°; C6-C7-O8-C9 70° | 0.003
3: C1-C2-O3-C4 -4°; C2-O3-C4-C5 -161°; O3-C4-C5-C6 -125°; C5-C6-C7-O8 -8°; C6-C7-O8-C9 -81° | 0.018
4: C1-C2-O3-C4 -4°; C2-O3-C4-C5 -162°; O3-C4-C5-C6 -130°; C5-C6-C7-O8 -126°; C6-C7-O8-C9 -177° | 0.023
5: C1-C2-O3-C4 -3°; C2-O3-C4-C5 -164°; O3-C4-C5-C6 1°; C5-C6-C7-O8 -124°; C6-C7-O8-C9 -177° | 0.035

C=CO[C@H](/C=C\COC)c1ccc(OC)cc1:

1: C1-C2-O3-C4 -5°; C2-O3-C4-C5 -163°; O3-C4-C5-C6 123°; C5-C6-C7-O8 80°; C6-C7-O8-C9 177° | 0.000
2: C1-C2-O3-C4 -3°; C2-O3-C4-C5 -164°; O3-C4-C5-C6 124°; C5-C6-C7-O8 -20°; C6-C7-O8-C9 -72° | 0.014
3: C1-C2-O3-C4 1°; C2-O3-C4-C5 -74°; O3-C4-C5-C6 154°; C5-C6-C7-O8 -136°; C6-C7-O8-C9 69° | 0.021
4: C1-C2-O3-C4 5°; C2-O3-C4-C5 -74°; O3-C4-C5-C6 -30°; C5-C6-C7-O8 -159°; C6-C7-O8-C9 -179° | 0.040
5: C1-C2-O3-C4 5°; C2-O3-C4-C5 -75°; O3-C4-C5-C6 -27°; C5-C6-C7-O8 -160°; C6-C7-O8-C9 180° | 0.045

C=CO[C@H](/C=C/Cc1ccccc1)C(=C)C:

1: C1-C2-O3-C4 -1°; C2-O3-C4-C5 -167°; O3-C4-C5-C6 -2°; C5-C6-C7-C8 4°; C6-C7-C8-C9 -92° | 0.000
2: C1-C2-O3-C4 -6°; C2-O3-C4-C5 -161°; O3-C4-C5-C6 128°; C5-C6-C7-C8 -117°; C6-C7-C8-C9 -115° | 0.016
3: C1-C2-O3-C4 6°; C2-O3-C4-C5 -80°; O3-C4-C5-C6 -13°; C5-C6-C7-C8 115°; C6-C7-C8-C9 -60° | 0.022
4: C1-C2-O3-C4 -1°; C2-O3-C4-C5 -166°; O3-C4-C5-C6 -2°; C5-C6-C7-C8 -118°; C6-C7-C8-C9 -97° | 0.023
5: C1-C2-O3-C4 0°; C2-O3-C4-C5 -167°; O3-C4-C5-C6 127°; C5-C6-C7-C8 2°; C6-C7-C8-C9 -92° | 0.029

C=CO[C@H](/C=C/Cc1ccccc1)C(=O)O:

1: C1-C2-O3-C4 1°; C2-O3-C4-C5 -173°; O3-C4-C5-C6 131°; C5-C6-C7-C8 120°; C6-C7-C8-C9 108° | 0.000
2: C1-C2-O3-C4 9°; C2-O3-C4-C5 -84°; O3-C4-C5-C6 -3°; C5-C6-C7-C8 -3°; C6-C7-C8-C9 -94° | 0.007
3: C1-C2-O3-C4 10°; C2-O3-C4-C5 -85°; O3-C4-C5-C6 1°; C5-C6-C7-C8 -116°; C6-C7-C8-C9 -109° | 0.009
4: C1-C2-O3-C4 -7°; C2-O3-C4-C5 -165°; O3-C4-C5-C6 -2°; C5-C6-C7-C8 117°; C6-C7-C8-C9 116° | 0.018
5: C1-C2-O3-C4 2°; C2-O3-C4-C5 -79°; O3-C4-C5-C6 136°; C5-C6-C7-C8 1°; C6-C7-C8-C9 90° | 0.020